A distorted molecule, computed positions (Å) and forces (eV/Å, ±0.009). Atoms in the order of the SMILES, hydrogens last

NC(=O)[C@@H]1O[C@H]1CO

Energy above the relaxed shape: 1.036 eV

atom	x (Å)	y (Å)	z (Å)	Fx (eV/Å)	Fy (eV/Å)	Fz (eV/Å)
N1	-0.912	2.230	0.663	-0.341	-1.599	-6.919
C2	-0.018	1.422	1.220	-0.559	1.606	2.418
O3	0.266	1.519	2.400	0.503	-0.157	0.653
C4	0.527	0.366	0.464	-2.381	-2.104	-4.821
O5	0.140	0.464	-1.078	0.463	0.009	1.547
C6	-0.420	-0.572	-0.310	1.882	0.468	0.907
C7	0.123	-1.956	-0.691	-2.333	-0.333	0.115
O8	1.485	-1.941	-0.969	-0.350	-1.316	1.125
H9	-1.266	3.006	1.078	-0.867	2.304	1.932
H10	-1.006	2.242	-0.463	0.476	-0.317	3.818
H11	1.497	0.030	0.571	1.738	-0.413	0.418
H12	-1.467	-0.470	-0.058	-0.197	-0.152	-0.171
H13	-0.572	-2.304	-1.559	1.416	0.289	1.118
H14	-0.059	-2.638	0.178	0.260	0.428	-0.832
H15	1.631	-1.308	-1.633	0.289	1.286	-1.310